## Conformers (calculated, gas phase, atoms numbered as in the SMILES, hydrogens last, from a machine-learned potential, ±0.1 kcal/mol)

### CSC[C@H](C)C[Si](C)(C)[C@@H](O)[C@H](N)c1onc(C(=O)O)c1C

conformer,shape,energy above the lowest (kcal/mol)
1,C1-S2-C3-C4 100°; S2-C3-C4-C5 -62°; C3-C4-C6-Si7 -79°; C4-C6-Si7-C8 34°; C6-Si7-C10-O11 162°; hydrogen bond O11-H···N13 2.16 Å,0.00
2,C1-S2-C3-C4 -74°; S2-C3-C4-C5 -69°; C3-C4-C6-Si7 55°; C4-C6-Si7-C8 -57°; C6-Si7-C10-O11 -80°; hydrogen bond O11-H···N13 2.17 Å; hydrogen bond O20-H···N16 2.12 Å,0.10
3,C1-S2-C3-C4 -72°; S2-C3-C4-C5 -64°; C3-C4-C6-Si7 -176°; C4-C6-Si7-C8 39°; C6-Si7-C10-O11 78°,2.40
4,C1-S2-C3-C4 174°; S2-C3-C4-C5 66°; C3-C4-C6-Si7 -61°; C4-C6-Si7-C8 -170°; C6-Si7-C10-O11 166°; hydrogen bond O20-H···N16 2.11 Å,3.40
5,C1-S2-C3-C4 -172°; S2-C3-C4-C5 -136°; C3-C4-C6-Si7 -64°; C4-C6-Si7-C8 -50°; C6-Si7-C10-O11 45°; hydrogen bond O20-H···N16 2.11 Å,3.77

### CSC[C@H](C)C[Si](C)(C)[C@@H](O)[C@@H](N)c1onc(C(=O)O)c1C

conformer,shape,energy above the lowest (kcal/mol)
1,C1-S2-C3-C4 -96°; S2-C3-C4-C5 -178°; C3-C4-C6-Si7 177°; C4-C6-Si7-C8 -78°; C6-Si7-C10-O11 -66°,0.00
2,C1-S2-C3-C4 180°; S2-C3-C4-C5 -67°; C3-C4-C6-Si7 -179°; C4-C6-Si7-C8 174°; C6-Si7-C10-O11 -71°; hydrogen bond O11-H···N13 2.14 Å,2.78
3,C1-S2-C3-C4 -170°; S2-C3-C4-C5 -62°; C3-C4-C6-Si7 -166°; C4-C6-Si7-C8 -66°; C6-Si7-C10-O11 132°,2.96
4,C1-S2-C3-C4 -70°; S2-C3-C4-C5 -64°; C3-C4-C6-Si7 -175°; C4-C6-Si7-C8 -85°; C6-Si7-C10-O11 38°,3.10
5,C1-S2-C3-C4 -178°; S2-C3-C4-C5 -68°; C3-C4-C6-Si7 -77°; C4-C6-Si7-C8 75°; C6-Si7-C10-O11 164°; hydrogen bond O20-H···N16 2.11 Å,3.11